Calculated enthalpies of homolysis of c1cc2c(nn1)CCN2 (isolated molecules, 298.15 K, from a machine-learned potential, ±0.02 eV)

| bond | radicals formed | enthalpy of homolysis (eV) |
| --- | --- | --- |
| C-H | [c]1cnnc2c1NCC2 + [H] | 4.852 |
| C-H | [c]1cc2c(nn1)CCN2 + [H] | 4.682 |
| C-H | [CH]1Cc2nnccc2N1 + [H] | 3.958 |
| N-H | c1cc2c(nn1)CC[N]2 + [H] | 3.833 |
| C-H | [CH]1CNc2ccnnc21 + [H] | 3.768 |